# Vibrations, computed (gas phase, harmonic)

## C=CCc1ccc(-c2ccccc2)cc1, C15H14

Vibrational wavenumbers, cm⁻¹: 31, 46, 71, 96, 118, 136, 223, 284, 301, 352, 409, 411, 418, 487, 517, 556, 561, 624, 632, 650, 711, 718, 752, 779, 819, 854, 860, 862, 929, 934, 939, 955, 971, 986, 990, 1005, 1015, 1023, 1027, 1043, 1061, 1079, 1101, 1127, 1173, 1198, 1202, 1206, 1236, 1295, 1317, 1323, 1325, 1348, 1358, 1367, 1438, 1451, 1483, 1484, 1525, 1561, 1609, 1631, 1652, 1664, 1691, 3024, 3060, 3144, 3155, 3169, 3170, 3177, 3180, 3188, 3189, 3192, 3197, 3208, 3240
Zero-point energy: 152.0 kcal/mol
Entropy at 298.15 K (vibrations below 60 cm^-1 counted as 60): 470.4 J/(mol K)
Rotational constants (GHz): 1.979, 0.268, 0.254

## CC(C)(C)[C@@H]1[C@@H](/C=C/F)CO[C@@H]2CNCC[C@]21[N+](=O)[O-], C14H23FN2O3

Vibrational wavenumbers, cm⁻¹: 50, 73, 82, 97, 113, 140, 167, 175, 190, 208, 224, 230, 243, 257, 274, 294, 302, 313, 327, 330, 350, 384, 402, 408, 420, 425, 456, 493, 511, 529, 539, 582, 611, 654, 746, 770, 799, 812, 832, 853, 869, 873, 921, 928, 949, 954, 955, 963, 969, 983, 1006, 1024, 1036, 1055, 1059, 1077, 1098, 1130, 1140, 1149, 1168, 1175, 1187, 1199, 1215, 1223, 1247, 1264, 1270, 1284, 1293, 1301, 1317, 1330, 1334, 1355, 1361, 1368, 1378, 1387, 1397, 1407, 1413, 1419, 1433, 1436, 1441, 1476, 1486, 1489, 1491, 1502, 1513, 1516, 1523, 1524, 1528, 1536, 1594, 1724, 2976, 2988, 2998, 3024, 3028, 3032, 3040, 3058, 3066, 3071, 3092, 3096, 3102, 3104, 3106, 3106, 3118, 3134, 3153, 3162, 3167, 3222, 3547
Zero-point energy: 232.6 kcal/mol
Entropy at 298.15 K (vibrations below 60 cm^-1 counted as 60): 574.7 J/(mol K)
Rotational constants (GHz): 0.407, 0.350, 0.250

## CC(C)(C)[C@@H]1[C@@H](/C=C/F)CO[C@H]2CNCC[C@]21[N+](=O)[O-], C14H23FN2O3

Vibrational wavenumbers, cm⁻¹: 46, 62, 69, 93, 114, 150, 158, 176, 202, 211, 218, 230, 239, 254, 270, 282, 296, 312, 321, 343, 364, 375, 402, 403, 420, 436, 461, 494, 506, 513, 558, 604, 644, 659, 695, 753, 783, 818, 842, 850, 861, 887, 903, 944, 949, 955, 964, 966, 968, 982, 1001, 1028, 1044, 1045, 1062, 1087, 1094, 1106, 1132, 1136, 1164, 1180, 1194, 1211, 1216, 1225, 1247, 1260, 1267, 1278, 1299, 1321, 1328, 1335, 1351, 1359, 1364, 1373, 1386, 1390, 1404, 1406, 1412, 1413, 1421, 1428, 1440, 1466, 1478, 1489, 1494, 1500, 1504, 1507, 1509, 1519, 1521, 1539, 1590, 1724, 3013, 3018, 3031, 3032, 3036, 3044, 3052, 3055, 3057, 3066, 3090, 3096, 3102, 3103, 3105, 3113, 3142, 3154, 3155, 3161, 3178, 3207, 3507
Zero-point energy: 232.7 kcal/mol
Entropy at 298.15 K (vibrations below 60 cm^-1 counted as 60): 577.9 J/(mol K)
Rotational constants (GHz): 0.536, 0.271, 0.224